Isomers, calculated (isolated molecules, 298.15 K)

C4H6ClNO2 (±0.008 eV):

isomer: relative enthalpy (eV)
O=C(O)C[C@H]1N[C@H]1Cl: 0.004
O=C(O)C[C@H]1N[C@@H]1Cl: 0.000

C8H11NO2 (±0.02 eV):

O=[N+]([O-])/C=C/C=C/C1CCC1: 3.927
C#C[C@H]1CCN(OC)C(=O)C1: 2.802
COCc1cc(C2CC2)on1: 2.357
CC#CCC(=O)N(C)CC=O: 1.389
C#CCNC(=O)CCC(C)=O: 0.878
C=C(C)C[C@H](C#N)C(=O)OC: 0.197
CC(=O)[C@H]1CCC[C@H](C#N)O1: 0.086
NCCOc1cccc(O)c1: 0.000

C4H7BO5S (±0.02 eV):

C[S@](=O)C(=O)CC(=O)B(O)O: 1.732
O=C(O)COC(=S)CB(O)O: 0.000